## Reaction enthalpies from bond strengths (calculated, gas phase, 298.15 K, bond dissociation enthalpies in kJ/mol, ±2 kJ/mol)

C#CCSCSC + ClCl → Cl + C#CCSC(Cl)SC
Broken: H-C in C#CCSCSC 382.0, Cl-Cl in ClCl 242.0
Formed: H-Cl in Cl 431.1, C-Cl in C#CCSC(Cl)SC 303.4
ΔH = 624.0 - 734.5 = -110.5 kJ/mol

O=Cc1nn[nH]n1 + CCl → CC=O + Clc1nn[nH]n1
Broken: C-C in O=Cc1nn[nH]n1 430.7, C-Cl in CCl 349.7
Formed: C-C in CC=O 353.0, C-Cl in Clc1nn[nH]n1 423.6
ΔH = 780.4 - 776.6 = 3.8 kJ/mol

C=CNC(C=C)CC#N + OO → C=CNC(C=C)CO + N#CO
Broken: C-C in C=CNC(C=C)CC#N 510.1, O-O in OO 209.5
Formed: C-O in C=CNC(C=C)CO 405.5, C-O in N#CO 491.9
ΔH = 719.6 - 897.4 = -177.8 kJ/mol